# Computed enthalpies of homolysis (gas phase, 298.15 K, ±0.03 eV)

## Nc1ccc(-c2cccc(C=CCCl)c2)cc1

{"bond": "C-C", "radicals_formed": "Nc1cc[c]cc1 + ClCC=Cc1c[c]ccc1", "enthalpy_of_homolysis_ev": 5.177}
{"bond": "C-C", "radicals_formed": "Nc1ccc(-c2c[c]ccc2)cc1 + [CH]=CCCl", "enthalpy_of_homolysis_ev": 5.087}
{"bond": "C-H", "radicals_formed": "Nc1[c]cc(-c2cccc(C=CCCl)c2)cc1 + [H]", "enthalpy_of_homolysis_ev": 4.906}
{"bond": "C-H", "radicals_formed": "Nc1ccc(-c2[c]ccc(C=CCCl)c2)cc1 + [H]", "enthalpy_of_homolysis_ev": 4.889}
{"bond": "C-H", "radicals_formed": "Nc1ccc(-c2c[c]cc(C=CCCl)c2)cc1 + [H]", "enthalpy_of_homolysis_ev": 4.880}
{"bond": "C-H", "radicals_formed": "Nc1ccc(-c2cc[c]c(C=CCCl)c2)cc1 + [H]", "enthalpy_of_homolysis_ev": 4.878}
{"bond": "C-H", "radicals_formed": "Nc1c[c]c(-c2cccc(C=CCCl)c2)cc1 + [H]", "enthalpy_of_homolysis_ev": 4.869}
{"bond": "C-H", "radicals_formed": "Nc1ccc(-c2[c]c(C=CCCl)ccc2)cc1 + [H]", "enthalpy_of_homolysis_ev": 4.849}
{"bond": "C-H", "radicals_formed": "Nc1ccc(-c2cccc(C=[C]CCl)c2)cc1 + [H]", "enthalpy_of_homolysis_ev": 4.699}
{"bond": "C-N", "radicals_formed": "[NH2] + ClCC=Cc1cccc(-c2cc[c]cc2)c1", "enthalpy_of_homolysis_ev": 4.531}
{"bond": "C-H", "radicals_formed": "Nc1ccc(-c2cccc([C]=CCCl)c2)cc1 + [H]", "enthalpy_of_homolysis_ev": 4.527}
{"bond": "C-C", "radicals_formed": "[CH]=Cc1cccc(-c2ccc(N)cc2)c1 + [CH2]Cl", "enthalpy_of_homolysis_ev": 4.359}
{"bond": "N-H", "radicals_formed": "[NH]c1ccc(-c2cccc(C=CCCl)c2)cc1 + [H]", "enthalpy_of_homolysis_ev": 3.900}
{"bond": "C-H", "radicals_formed": "Nc1ccc(-c2cccc(C=C[CH]Cl)c2)cc1 + [H]", "enthalpy_of_homolysis_ev": 3.464}
{"bond": "C-Cl", "radicals_formed": "[CH2]C=Cc1cccc(-c2ccc(N)cc2)c1 + [Cl]", "enthalpy_of_homolysis_ev": 2.827}

## Nc1ccc(C=Cc2cccc(Br)c2)cc1

{"bond": "C-C", "radicals_formed": "Nc1cc[c]cc1 + [CH]=Cc1cccc(Br)c1", "enthalpy_of_homolysis_ev": 5.143}
{"bond": "C-C", "radicals_formed": "[CH]=Cc1ccc(N)cc1 + Brc1c[c]ccc1", "enthalpy_of_homolysis_ev": 5.092}
{"bond": "C-H", "radicals_formed": "Nc1ccc(C=Cc2cc[c]c(Br)c2)cc1 + [H]", "enthalpy_of_homolysis_ev": 4.959}
{"bond": "C-H", "radicals_formed": "Nc1ccc(C=Cc2[c]c(Br)ccc2)cc1 + [H]", "enthalpy_of_homolysis_ev": 4.905}
{"bond": "C-H", "radicals_formed": "Nc1[c]cc(C=Cc2cccc(Br)c2)cc1 + [H]", "enthalpy_of_homolysis_ev": 4.903}
{"bond": "C-H", "radicals_formed": "Nc1ccc(C=Cc2[c]ccc(Br)c2)cc1 + [H]", "enthalpy_of_homolysis_ev": 4.882}
{"bond": "C-H", "radicals_formed": "Nc1ccc(C=Cc2c[c]cc(Br)c2)cc1 + [H]", "enthalpy_of_homolysis_ev": 4.881}
{"bond": "C-H", "radicals_formed": "Nc1c[c]c(C=Cc2cccc(Br)c2)cc1 + [H]", "enthalpy_of_homolysis_ev": 4.850}
{"bond": "C-N", "radicals_formed": "[NH2] + Brc1cccc(C=Cc2cc[c]cc2)c1", "enthalpy_of_homolysis_ev": 4.544}
{"bond": "C-H", "radicals_formed": "Nc1ccc(C=[C]c2cccc(Br)c2)cc1 + [H]", "enthalpy_of_homolysis_ev": 4.516}
{"bond": "C-H", "radicals_formed": "Nc1ccc([C]=Cc2cccc(Br)c2)cc1 + [H]", "enthalpy_of_homolysis_ev": 4.471}
{"bond": "N-H", "radicals_formed": "[NH]c1ccc(C=Cc2cccc(Br)c2)cc1 + [H]", "enthalpy_of_homolysis_ev": 3.830}
{"bond": "C-Br", "radicals_formed": "Nc1ccc(C=Cc2c[c]ccc2)cc1 + [Br]", "enthalpy_of_homolysis_ev": 3.562}

## O=C(O)CC=Cc1cccc(-c2ccccc2)c1

{"bond": "C-C", "radicals_formed": "O=C(O)CC=Cc1c[c]ccc1 + [c]1ccccc1", "enthalpy_of_homolysis_ev": 5.118}
{"bond": "C-C", "radicals_formed": "[CH]=CCC(=O)O + [c]1cccc(-c2ccccc2)c1", "enthalpy_of_homolysis_ev": 5.068}
{"bond": "C-H", "radicals_formed": "O=C(O)CC=Cc1cc[c]c(-c2ccccc2)c1 + [H]", "enthalpy_of_homolysis_ev": 4.901}
{"bond": "C-H", "radicals_formed": "O=C(O)CC=Cc1cccc(-c2cc[c]cc2)c1 + [H]", "enthalpy_of_homolysis_ev": 4.898}
{"bond": "C-H", "radicals_formed": "O=C(O)CC=Cc1[c]ccc(-c2ccccc2)c1 + [H]", "enthalpy_of_homolysis_ev": 4.883}
{"bond": "C-H", "radicals_formed": "O=C(O)CC=Cc1c[c]cc(-c2ccccc2)c1 + [H]", "enthalpy_of_homolysis_ev": 4.883}
{"bond": "C-H", "radicals_formed": "O=C(O)CC=Cc1cccc(-c2c[c]ccc2)c1 + [H]", "enthalpy_of_homolysis_ev": 4.882}
{"bond": "C-H", "radicals_formed": "O=C(O)CC=Cc1cccc(-c2[c]cccc2)c1 + [H]", "enthalpy_of_homolysis_ev": 4.881}
{"bond": "C-H", "radicals_formed": "O=C(O)CC=Cc1[c]c(-c2ccccc2)ccc1 + [H]", "enthalpy_of_homolysis_ev": 4.859}
{"bond": "C-H", "radicals_formed": "O=C(O)C[C]=Cc1cccc(-c2ccccc2)c1 + [H]", "enthalpy_of_homolysis_ev": 4.779}
{"bond": "O-H", "radicals_formed": "[O]C(=O)CC=Cc1cccc(-c2ccccc2)c1 + [H]", "enthalpy_of_homolysis_ev": 4.754}
{"bond": "C-O", "radicals_formed": "O=[C]CC=Cc1cccc(-c2ccccc2)c1 + [OH]", "enthalpy_of_homolysis_ev": 4.730}
{"bond": "C-H", "radicals_formed": "O=C(O)CC=[C]c1cccc(-c2ccccc2)c1 + [H]", "enthalpy_of_homolysis_ev": 4.551}
{"bond": "C-C", "radicals_formed": "[CH2]C(=O)O + [CH]=Cc1cccc(-c2ccccc2)c1", "enthalpy_of_homolysis_ev": 4.245}
{"bond": "C-H", "radicals_formed": "O=C(O)[CH]C=Cc1cccc(-c2ccccc2)c1 + [H]", "enthalpy_of_homolysis_ev": 3.332}
{"bond": "C-C", "radicals_formed": "O=[C]O + [CH2]C=Cc1cccc(-c2ccccc2)c1", "enthalpy_of_homolysis_ev": 3.177}

## O=C(O)CC=Cc1cccc(C(=O)O)c1

{"bond": "C-C", "radicals_formed": "[CH]=CCC(=O)O + O=C(O)c1c[c]ccc1", "enthalpy_of_homolysis_ev": 5.084}
{"bond": "C-H", "radicals_formed": "O=C(O)CC=Cc1cc[c]c(C(=O)O)c1 + [H]", "enthalpy_of_homolysis_ev": 4.953}
{"bond": "C-H", "radicals_formed": "O=C(O)CC=Cc1[c]c(C(=O)O)ccc1 + [H]", "enthalpy_of_homolysis_ev": 4.924}
{"bond": "C-H", "radicals_formed": "O=C(O)CC=Cc1c[c]cc(C(=O)O)c1 + [H]", "enthalpy_of_homolysis_ev": 4.901}
{"bond": "C-H", "radicals_formed": "O=C(O)CC=Cc1[c]ccc(C(=O)O)c1 + [H]", "enthalpy_of_homolysis_ev": 4.876}
{"bond": "C-H", "radicals_formed": "O=C(O)C[C]=Cc1cccc(C(=O)O)c1 + [H]", "enthalpy_of_homolysis_ev": 4.770}
{"bond": "O-H", "radicals_formed": "[O]C(=O)CC=Cc1cccc(C(=O)O)c1 + [H]", "enthalpy_of_homolysis_ev": 4.765}
{"bond": "C-O", "radicals_formed": "O=[C]c1cccc(C=CCC(=O)O)c1 + [OH]", "enthalpy_of_homolysis_ev": 4.753}
{"bond": "O-H", "radicals_formed": "[O]C(=O)c1cccc(C=CCC(=O)O)c1 + [H]", "enthalpy_of_homolysis_ev": 4.749}
{"bond": "C-O", "radicals_formed": "O=[C]CC=Cc1cccc(C(=O)O)c1 + [OH]", "enthalpy_of_homolysis_ev": 4.737}
{"bond": "C-C", "radicals_formed": "O=C(O)CC=Cc1c[c]ccc1 + O=[C]O", "enthalpy_of_homolysis_ev": 4.636}
{"bond": "C-H", "radicals_formed": "O=C(O)CC=[C]c1cccc(C(=O)O)c1 + [H]", "enthalpy_of_homolysis_ev": 4.575}
{"bond": "C-C", "radicals_formed": "[CH2]C(=O)O + [CH]=Cc1cccc(C(=O)O)c1", "enthalpy_of_homolysis_ev": 4.202}
{"bond": "C-H", "radicals_formed": "O=C(O)[CH]C=Cc1cccc(C(=O)O)c1 + [H]", "enthalpy_of_homolysis_ev": 3.356}
{"bond": "C-C", "radicals_formed": "O=[C]O + [CH2]C=Cc1cccc(C(=O)O)c1", "enthalpy_of_homolysis_ev": 3.182}